Calculated proton affinities (gas phase, 298.15 K, machine-learned potential, ±3 kJ/mol)

**O=C(Cc1cncnn1)Oc1ccccc1**

ion formed	atom	proton affinity (kJ/mol)
O=C(Cc1cncn[nH+]1)Oc1ccccc1	N	910.7
O=C(Cc1cnc[nH+]n1)Oc1ccccc1	N	895.3
O=C(Cc1c[nH+]cnn1)Oc1ccccc1	N	859.8

**O=C(Cc1nc(F)c(CCO)cc1OC(F)(F)F)C1CCOCN1**

ion formed	atom	proton affinity (kJ/mol)
O=C(Cc1nc(F)c(CCO)cc1OC(F)(F)F)C1CCOC[NH2+]1	N	951.8
O=C(Cc1nc(F)c(CC[OH2+])cc1OC(F)(F)F)C1CCOCN1	O	800.6

**O=C(Cc1nc[nH]n1)C1CCCCC1**

ion formed	atom	proton affinity (kJ/mol)
O=C(Cc1n[nH]c[nH+]1)C1CCCCC1	N	946.5
O=C(Cc1nc[nH][nH+]1)C1CCCCC1	N	912.0

**O=C(Cc1nccs1)NC1CCC2COCCC2C1**

ion formed	atom	proton affinity (kJ/mol)
O=C(Cc1[nH+]ccs1)NC1CCC2COCCC2C1	N	959.7
[OH+]=C(Cc1nccs1)NC1CCC2COCCC2C1	O	924.1
O=C(Cc1nccs1)NC1CCC2C[OH+]CCC2C1	O	825.5

**O=C(Cc1ncno1)C1CCNCCCO1**

ion formed	atom	proton affinity (kJ/mol)
O=C(Cc1ncno1)C1CC[NH2+]CCCO1	N	959.7
O=C(Cc1[nH+]cno1)C1CCNCCCO1	N	894.4
O=C(Cc1nc[nH+]o1)C1CCNCCCO1	N	843.0

**O=C(Cc1ncsn1)C1CCCNC1**

ion formed	atom	proton affinity (kJ/mol)
O=C(Cc1ncsn1)C1CCC[NH2+]C1	N	991.8
O=C(Cc1ncs[nH+]1)C1CCCNC1	N	905.6